# Reaction thermochemistry (computed, isolated molecules, 298.15 K, ±0.6 kcal/mol)

reaction,type,ΔH (kcal/mol)
C#CCCC(C)C(=O)O + methane (C) ⇌ ethylacetylene (C#CCC) + CC(C)C(=O)O,exchange of groups with methane,3.4
C#CCCC(C)C(=O)O + chlorine (ClCl) ⇌ C#CC(Cl)CC(C)C(=O)O + hydrogen chloride (Cl),chlorination of a saturated carbon,-26.8
C#CCCC(C)C(=O)O + methanol (CO) ⇌ C#CCCC(C)C(=O)OC + water (O),esterification with methanol,-5.0
C#CCCC(C)C(=O)O + methylamine (CN) ⇌ C#CCCC(C)C(=O)NC + water (O),condensation of the acid with methylamine,-7.8
CC(C)N1CCCC1F + methane (C) ⇌ ethane (CC) + CCN1CCCC1F,exchange of groups with methane,4.6
CC(C)N1CCCC1F + chlorine (ClCl) ⇌ CC(C)N1CCC(Cl)C1F + hydrogen chloride (Cl),chlorination of a saturated carbon,-29.6
CC(C)N1CCCC1F + chlorine (ClCl) ⇌ CC(C)N1C(F)CCC1Cl + hydrogen chloride (Cl),chlorination of a saturated carbon,-34.9
CC(C)(C)COCO + methane (C) ⇌ ethane (CC) + CC(C)COCO,exchange of groups with methane,5.4
CC(C)(C)COCO + chlorine (ClCl) ⇌ CC(C)(C)C(Cl)OCO + hydrogen chloride (Cl),chlorination of a saturated carbon,-33.8
CC(C)(C)COCO + chlorine (ClCl) ⇌ CC(C)(C)COC(O)Cl + hydrogen chloride (Cl),chlorination of a saturated carbon,-34.5
CC(C)(C)COCO + methane (C) ⇌ neopentane (CC(C)(C)C) + COCO,exchange of groups with methane,5.4
C=Cc1ccnc(O)c1 + chlorine (ClCl) ⇌ C=Cc1cc(O)nc(Cl)c1 + hydrogen chloride (Cl),chlorination of the aromatic ring,-30.3
C=Cc1ccnc(O)c1 + hydrogen chloride (Cl) ⇌ Oc1cc(CCCl)ccn1,addition of hydrogen chloride to the C=C bond,-12.7
C=Cc1ccnc(O)c1 + hydrogen bromide (Br) ⇌ CC(Br)c1ccnc(O)c1,addition of hydrogen bromide to the C=C bond,-16.0
C=Cc1ccnc(O)c1 + bromine (BrBr) ⇌ Oc1cc(C(Br)CBr)ccn1,addition of bromine to the C=C bond,-25.6
CC(=O)CC1CCCO1 + hydrogen cyanide (C#N) ⇌ CC(O)(C#N)CC1CCCO1,addition of hydrogen cyanide to the carbonyl group,-14.2
CC(=O)CC1CCCO1 + hydrogen ([H][H]) ⇌ CC(O)CC1CCCO1,hydrogenation of the C=O bond,-15.6
CC(=O)CC1CCCO1 + hydroxylamine (NO) ⇌ CC(CC1CCCO1)=NO + water (O),oxime formation,-11.0
CC(=O)CC1CCCO1 + methanol (CO) ⇌ COC(C)(O)CC1CCCO1,addition of methanol to the carbonyl group,-11.3
C=CCC(=O)OCS + hydrogen ([H][H]) ⇌ CCCC(=O)OCS,hydrogenation of the C=C bond,-31.3
C=CCC(=O)OCS + water (O) ⇌ CC(O)CC(=O)OCS,addition of water to the C=C bond,-15.3
C=CCC(=O)OCS + water (O) ⇌ C=CCC(=O)O + OCS,hydrolysis of the C(=O)-O bond,3.3
C=CCC(=O)OCS + methane (C) ⇌ propene (C=CC) + CC(=O)OCS,exchange of groups with methane,1.3
CC(O)C(=O)OCBr ⇌ CC(=O)C(=O)OCBr + hydrogen ([H][H]),loss of hydrogen from the alcohol,21.7
CC(O)C(=O)OCBr + water (O) ⇌ lactic acid (CC(O)C(=O)O) + OCBr,hydrolysis of the C(=O)-O bond,0.6
CC(O)C(=O)OCBr + hydrogen chloride (Cl) ⇌ CC(O)C(=O)OCCl + hydrogen bromide (Br),exchange of bromine for chlorine,1.5
CC(O)C(=O)OCBr + chlorine (ClCl) ⇌ O=C(OCBr)C(O)CCl + hydrogen chloride (Cl),chlorination of a saturated carbon,-25.2
O=NCCC(F)F + methane (C) ⇌ CCCN=O + FCF,exchange of groups with methane,8.7
O=NCCC(F)F + chlorine (ClCl) ⇌ O=NC(Cl)CC(F)F + hydrogen chloride (Cl),chlorination of a saturated carbon,-26.6
O=NCCC(F)F + methane (C) ⇌ CCC(F)F + CN=O,exchange of groups with methane,2.7
O=NCCC(F)F + chlorine (ClCl) ⇌ O=NCCC(F)(F)Cl + hydrogen chloride (Cl),chlorination of a saturated carbon,-29.8